Conformers, calculated (isolated molecules, atoms numbered as in the SMILES, hydrogens last, machine-learned potential, ±0.4 kJ/mol):

C=C(CO/C=C/C(=O)O)C(=O)O

conformer: shape | ΔE (kJ/mol)
1: C1-C2-C3-O4 1°; C2-C3-O4-C5 180°; C3-O4-C5-C6 0°; C5-C6-C7-O8 -179°; C6-C7-O9-H19 -180° | 0.00
2: C1-C2-C3-O4 1°; C2-C3-O4-C5 180°; C3-O4-C5-C6 0°; C5-C6-C7-O8 0°; C6-C7-O9-H19 -180° | 1.79
3: C1-C2-C3-O4 3°; C2-C3-O4-C5 82°; C3-O4-C5-C6 -4°; C5-C6-C7-O8 0°; C6-C7-O9-H19 -180° | 4.83
4: C1-C2-C3-O4 107°; C2-C3-O4-C5 177°; C3-O4-C5-C6 1°; C5-C6-C7-O8 179°; C6-C7-O9-H19 180° | 4.93
5: C1-C2-C3-O4 -1°; C2-C3-O4-C5 180°; C3-O4-C5-C6 179°; C5-C6-C7-O8 0°; C6-C7-O9-H19 -180° | 6.15

CS(=O)(=O)N1CCN(Cl)CC1

1: C1-S2-N5-C6 70°; S2 on N5 equatorial; Cl9 on N8 equatorial | 0.00
2: C1-S2-N5-C6 70°; S2 on N5 equatorial; Cl9 on N8 axial | 3.76
3: C1-S2-N5-C6 86°; S2 on N5 equatorial; Cl9 on N8 equatorial | 6.55
4: C1-S2-N5-C6 -127°; S2 on N5 axial; Cl9 on N8 axial | 9.33